Enthalpies of isomers (computed, gas phase, 298.15 K)

**C5H9NO5 (±0.5 kcal/mol)**

{"isomer": "O=C(C[N+](=O)[O-])[C@@H](O)CCO", "enthalpy_above_the_lowest_of_these_kcal_per_mol": 0.0}
{"isomer": "CO[C@@](O)(C[N+](=O)[O-])[C@@H]1CO1", "enthalpy_above_the_lowest_of_these_kcal_per_mol": 26.7}

**C5H6FNO3 (±0.2 kcal/mol)**

{"isomer": "COC(=O)[C@@H]1NC(=O)[C@@H]1F", "enthalpy_above_the_lowest_of_these_kcal_per_mol": 0.1}
{"isomer": "COC(=O)[C@@H]1NC(=O)[C@H]1F", "enthalpy_above_the_lowest_of_these_kcal_per_mol": 0.0}

**C7H8O3 (±0.5 kcal/mol)**

{"isomer": "COC(=O)CC=C=CC=O", "enthalpy_above_the_lowest_of_these_kcal_per_mol": 20.9}
{"isomer": "C#CC[C@@H](O)C(=O)CC=O", "enthalpy_above_the_lowest_of_these_kcal_per_mol": 33.9}
{"isomer": "C#CCC(=O)CCC(=O)O", "enthalpy_above_the_lowest_of_these_kcal_per_mol": 7.7}
{"isomer": "CC(=O)OC#CC[C@@H]1CO1", "enthalpy_above_the_lowest_of_these_kcal_per_mol": 57.1}
{"isomer": "C#C[C@@H](O)/C=C/C(=O)OC", "enthalpy_above_the_lowest_of_these_kcal_per_mol": 37.3}
{"isomer": "C#CCCC(=O)OC(C)=O", "enthalpy_above_the_lowest_of_these_kcal_per_mol": 10.1}
{"isomer": "CC(=O)CCC(=C=O)C=O", "enthalpy_above_the_lowest_of_these_kcal_per_mol": 0.0}
{"isomer": "OCc1ccc(OO)cc1", "enthalpy_above_the_lowest_of_these_kcal_per_mol": 49.3}

**C17H20N2O2 (±0.3 kcal/mol)**

{"isomer": "CCC(=O)c1ccc(C(C)(C)C)c2c(/C=N\\O)nccc12", "enthalpy_above_the_lowest_of_these_kcal_per_mol": 0.2}
{"isomer": "CCC(=O)c1ccc(C(C)(C)C)c2c(/C=N/O)nccc12", "enthalpy_above_the_lowest_of_these_kcal_per_mol": 0.0}

**C5H7F3O2Si (±0.5 kcal/mol)**

{"isomer": "O=C1OC[C@@H]([SiH3])[C@@H]1C(F)(F)F", "enthalpy_above_the_lowest_of_these_kcal_per_mol": 15.7}
{"isomer": "O=C(/C=C\\[SiH3])OCC(F)(F)F", "enthalpy_above_the_lowest_of_these_kcal_per_mol": 28.0}
{"isomer": "CC#CCO[SiH2]OC(F)(F)F", "enthalpy_above_the_lowest_of_these_kcal_per_mol": 0.0}
{"isomer": "O=C(/C=C/OC(F)(F)F)C[SiH3]", "enthalpy_above_the_lowest_of_these_kcal_per_mol": 34.1}
{"isomer": "O=C([SiH3])CCC(=O)C(F)(F)F", "enthalpy_above_the_lowest_of_these_kcal_per_mol": 37.2}

**C12H19F3 (±0.2 kcal/mol)**

{"isomer": "C=C[C@@H](C[C@H](C=C)C(F)(F)F)C(C)(C)C", "enthalpy_above_the_lowest_of_these_kcal_per_mol": 0.0}
{"isomer": "C=C[C@H](C[C@H](C=C)C(C)(C)C)C(F)(F)F", "enthalpy_above_the_lowest_of_these_kcal_per_mol": 1.9}

**C10H13NO3 (±0.2 kcal/mol)**

{"isomer": "C=CC[C@@H]1C(=O)NC(=O)[C@H]1CC(C)=O", "enthalpy_above_the_lowest_of_these_kcal_per_mol": 0.0}
{"isomer": "C=CC[C@@H]1C(=O)NC(=O)[C@@H]1CC(C)=O", "enthalpy_above_the_lowest_of_these_kcal_per_mol": 2.4}

**C8H7N3 (±0.5 kcal/mol)**

{"isomer": "c1ccc(-n2ccnn2)cc1", "enthalpy_above_the_lowest_of_these_kcal_per_mol": 5.2}
{"isomer": "c1ccc(-c2cnn[nH]2)cc1", "enthalpy_above_the_lowest_of_these_kcal_per_mol": 0.0}